Reaction enthalpies from bond strengths (calculated, isolated molecules, 298.15 K, bond dissociation enthalpies in kJ/mol, ±1.9 kJ/mol)

C=C(C)S(C)(=O)=O + Br → C=C(Br)S(C)(=O)=O + C: ΔH 31.8 kJ/mol
  broken: C-C in C=C(C)S(C)(=O)=O 433.2, Br-H in Br 364.7
  formed: C-Br in C=C(Br)S(C)(=O)=O 328.1, C-H in C 438.0

C=C(C)[N+](=O)[O-] + O → C=C(O)[N+](=O)[O-] + C: ΔH 20.7 kJ/mol
  broken: C-C in C=C(C)[N+](=O)[O-] 457.9, O-H in O 496.4
  formed: C-O in C=C(O)[N+](=O)[O-] 495.6, C-H in C 438.0

C=CCC=C(C)CO + [H][H] → C=C(C)CO + C=CC: ΔH -39.2 kJ/mol
  broken: C-C in C=CCC=C(C)CO 359.5, H-H in [H][H] 435.4
  formed: C-H in C=C(C)CO 468.5, C-H in C=CC 365.6

CC#CC=C(C)N + F → CC#CF + C=C(C)N: ΔH 157.4 kJ/mol
  broken: C-C in CC#CC=C(C)N 600.3, F-H in F 570.3
  formed: C-F in CC#CF 538.1, C-H in C=C(C)N 475.1

CC(=CC(=O)O)P(C)C + O → CC(O)=CC(=O)O + CPC: ΔH -2.5 kJ/mol
  broken: C-P in CC(=CC(=O)O)P(C)C 336.5, O-H in O 496.4
  formed: C-O in CC(O)=CC(=O)O 500.1, P-H in CPC 335.3

CC(=CC(=O)O)[N+](=O)[O-] + [H][H] → O + CC(=CC=O)[N+](=O)[O-]: ΔH 19.9 kJ/mol
  broken: O-C in CC(=CC(=O)O)[N+](=O)[O-] 418.3, H-H in [H][H] 435.4
  formed: O-H in O 496.4, C-H in CC(=CC=O)[N+](=O)[O-] 337.4

CC(=CC(F)F)CCl + OO → OCCl + CC(O)=CC(F)F: ΔH -247.8 kJ/mol
  broken: C-C in CC(=CC(F)F)CCl 399.1, O-O in OO 209.5
  formed: C-O in OCCl 395.7, C-O in CC(O)=CC(F)F 460.7